## Electron affinities of radicals (calculated, isolated molecules, 298.15 K, ±0.6 kcal/mol)

radical,anion,electron affinity (kcal/mol)
[CH2]S(=O)(=O)c1c[nH]c2cc(C#N)ccc12,[CH2-]S(=O)(=O)c1c[nH]c2cc(C#N)ccc12,59.2
CS(=O)(=O)C1=C[N]c2cc(C#N)ccc21,CS(=O)(=O)c1c[n-]c2cc(C#N)ccc12,91.9
[CH2]S(=O)(=O)c1c[nH]c2cc(C3CC3)ccc12,[CH2-]S(=O)(=O)c1c[nH]c2cc(C3CC3)ccc12,49.7
CS(=O)(=O)C1=C[N]c2cc(C3CC3)ccc21,CS(=O)(=O)c1c[n-]c2cc(C3CC3)ccc12,75.9
[CH2]S(=O)(=O)c1c[nH]c2cc(C=O)ccc12,[CH2-]S(=O)(=O)c1c[nH]c2cc(C=O)ccc12,56.9
CS(=O)(=O)C1=C[N]c2cc(C=O)ccc21,CS(=O)(=O)c1c[n-]c2cc(C=O)ccc12,89.0
[CH2]S(=O)(=O)c1c[nH]c2cc(N)ccc12,[CH2-]S(=O)(=O)c1c[nH]c2cc(N)ccc12,49.0
CS(=O)(=O)C1=C[N]c2cc(N)ccc21,CS(=O)(=O)c1c[n-]c2cc(N)ccc12,69.7
CS(=O)(=O)c1c[nH]c2cc([NH])ccc12,CS(=O)(=O)c1c[nH]c2cc([NH-])ccc12,44.9
[CH2]S(=O)(=O)c1c[nH]c2cc(O)ccc12,[CH2-]S(=O)(=O)c1c[nH]c2cc(O)ccc12,50.9
CS(=O)(=O)C1=C[N]c2cc(O)ccc21,CS(=O)(=O)c1c[n-]c2cc(O)ccc12,75.5
CS(=O)(=O)c1c[nH]c2cc([O])ccc12,CS(=O)(=O)c1c[nH]c2cc([O-])ccc12,58.6
[CH2]S(=O)(=O)c1c[nH]c2cc(S)ccc12,[CH2-]S(=O)(=O)c1c[nH]c2cc(S)ccc12,53.6
CS(=O)(=O)C1=C[N]c2cc(S)ccc21,CS(=O)(=O)c1c[n-]c2cc(S)ccc12,80.0
CS(=O)(=O)c1c[nH]c2cc([S])ccc12,CS(=O)(=O)c1c[nH]c2cc([S-])ccc12,60.1
[CH2]S(=O)(=O)c1c[nH]c2cc([N+](=O)[O-])ccc12,[CH2-]S(=O)(=O)c1c[nH]c2cc([N+](=O)[O-])ccc12,59.9
CS(=O)(=O)C1=C[N]c2cc([N+](=O)[O-])ccc21,CS(=O)(=O)c1c[n-]c2cc([N+](=O)[O-])ccc12,93.8
[CH2]S(=O)(=O)c1ccc2c(Br)c[nH]c2c1,[CH2-]S(=O)(=O)c1ccc2c(Br)c[nH]c2c1,55.3
CS(=O)(=O)c1ccc2c(c1)[N]C=C2Br,CS(=O)(=O)c1ccc2c(Br)c[n-]c2c1,76.3